## Geometry, calculated (isolated molecules, Å, at the energy minimum)

44
C15H22N6S
H 1.418 -0.027 -3.441
C 0.913 -0.532 -0.646
H 2.903 1.800 1.397
C 3.079 1.092 0.586
N -1.629 1.244 2.128
H 0.272 -3.172 0.376
C -2.906 -0.271 0.022
N 2.769 -0.257 1.050
C 0.048 -2.969 -0.671
C -0.514 0.058 -0.726
H 1.466 2.016 -0.247
S -1.687 -2.485 -0.808
C 1.914 0.392 -1.394
H 3.341 -0.930 0.559
H -1.010 -0.440 -2.776
H 2.023 -2.302 -1.130
H 0.044 2.357 -2.129
N -1.036 1.565 3.285
N -3.479 0.344 0.982
N -2.829 0.610 4.534
C 0.998 -1.937 -1.262
C -2.797 0.618 2.168
H -1.132 1.511 5.321
H -4.376 -0.184 3.417
H -1.187 -1.020 1.017
H 0.822 -1.881 -2.337
H -0.272 1.734 -3.736
H 2.160 1.544 -3.166
C 0.039 1.444 -2.731
N 2.296 1.536 -0.570
H 1.153 -1.528 1.303
C -3.413 0.310 3.395
C -0.946 0.445 -2.139
H 4.141 1.117 0.337
H -1.945 0.885 -2.107
C 1.432 0.836 -2.770
H 2.834 -0.182 -1.546
H -3.505 -0.404 -0.876
C -1.525 -0.859 -0.007
H 0.128 -3.913 -1.209
H -0.509 0.977 -0.130
C -1.645 1.237 4.411
C 1.362 -0.560 0.849
H 0.790 0.180 1.415
SMILES: C(=N/c1cncnn1)/[C@H]1SCC[C@@]23CNCN[C@@H]2CCC[C@@H]13

44
C15H22N6S
H -0.311 -0.803 1.480
S -1.104 -2.700 -1.346
H -2.461 3.202 -1.723
C -0.697 0.195 1.289
C 3.156 -0.978 2.489
C -0.213 -0.016 -1.245
H -1.541 -0.277 -2.931
N 1.961 -1.051 0.392
C -2.180 -2.061 -0.043
H -1.748 -2.261 0.936
H 2.496 -0.191 2.833
H -2.529 1.942 0.419
H -3.106 1.586 -1.910
H -2.989 -0.468 -1.204
C -2.192 2.143 -1.695
H -1.536 0.348 1.977
C 0.248 -1.483 -1.283
N 4.120 -1.403 3.280
H -1.518 2.038 -3.741
C 4.881 -2.381 2.760
H -3.206 -0.270 0.528
H 0.095 0.174 -3.360
H 1.501 -2.967 -0.227
N -0.576 2.673 0.035
H 1.145 0.981 1.063
C 1.300 -1.895 -0.295
C -1.700 1.798 -0.297
C -0.142 2.501 1.416
H -0.266 2.471 -2.584
C -1.133 1.829 -2.742
N 4.757 -2.939 1.566
C 2.979 -1.549 1.217
C -1.257 0.321 -0.147
H -0.962 2.681 2.127
N 3.776 -2.507 0.767
H 0.728 -1.644 -2.257
H 0.656 3.212 1.623
C -0.708 0.371 -2.646
H 5.688 -2.758 3.371
N 0.334 1.159 1.646
C -2.492 -0.585 -0.241
H -0.843 3.636 -0.130
H -3.089 -2.657 -0.126
H 0.677 0.583 -1.037
SMILES: C(=N\c1cncnn1)/[C@H]1SCC[C@]23CNCN[C@H]2CCC[C@H]13

32
C11H12N6S3
C -0.774 -2.700 -1.605
C -0.754 -0.279 -0.348
H -2.152 2.705 0.570
C 2.656 0.844 0.697
H -0.102 -0.966 0.190
C -2.055 -0.093 0.428
C 3.128 0.825 3.248
C -0.124 -3.609 -2.403
C -2.426 2.272 -0.394
C -3.025 0.886 -0.221
S -0.197 -5.109 -1.641
N 1.956 0.017 1.462
S -1.034 -1.014 -2.006
C 1.319 0.888 -1.207
H -3.125 2.951 -0.880
N 3.885 1.680 2.538
N -1.040 -4.502 -0.321
S -0.959 2.264 -1.456
H 3.290 0.789 4.315
H -2.521 -1.070 0.547
C 3.650 1.676 1.244
H 1.276 0.831 -2.291
H 0.372 -3.428 -3.340
C 0.000 1.048 -0.503
N 2.202 0.006 2.778
H 0.160 1.444 0.501
N 2.483 0.832 -0.687
H -1.789 0.262 1.429
H -3.335 0.504 -1.195
H 4.232 2.326 0.604
N -1.276 -3.244 -0.451
H -3.920 0.964 0.399
SMILES: C(=N/c1cncnn1)/[C@H]1SCCC[C@H]1Sc1csnn1

32
C11H12N6S3
H 1.706 0.342 -2.386
H 3.581 1.796 -0.459
C 0.465 0.478 0.128
H 0.988 2.715 -1.794
C -4.325 0.449 -0.744
H -0.296 0.455 -0.652
C -0.532 -3.322 0.703
S 0.857 2.216 0.547
C -3.182 1.192 1.034
C 2.868 1.775 -1.285
N -2.510 -0.787 -0.113
N -1.298 -0.137 1.782
C 0.694 -2.727 0.545
H 3.245 -0.279 -1.812
N -4.194 1.383 0.216
N 0.945 -3.399 2.652
C 2.397 0.349 -1.536
C -2.319 0.095 0.859
H 2.402 -0.397 0.496
H 2.041 3.720 -0.794
N 1.493 -2.798 1.657
H -1.346 -3.330 -0.001
S 1.261 -1.965 -0.924
N -3.551 -0.603 -0.937
H -5.148 0.562 -1.434
H 0.668 -0.248 2.199
S -0.602 -3.945 2.261
C -0.078 -0.031 1.437
H -3.020 1.897 1.839
C 1.706 2.699 -0.972
H 3.384 2.138 -2.176
C 1.701 -0.293 -0.335
SMILES: C(=N/c1cncnn1)/[C@H]1SCCC[C@@H]1Sc1csnn1

37
C16H16N4S
H -0.121 4.115 0.695
C 0.155 -0.318 -0.037
H -0.161 -0.431 2.647
H 0.032 1.703 -3.818
N 1.264 -5.265 2.033
H -0.238 4.046 -1.872
C -0.481 3.249 1.250
C -0.161 1.595 3.284
C -1.653 2.833 -3.016
N 0.559 -2.668 -0.324
H -2.712 2.608 -2.886
C -0.544 1.081 -1.853
H 1.018 -1.710 1.433
N 0.848 -4.096 1.539
N 1.937 -6.010 -0.131
C 0.038 0.755 0.876
C -0.886 1.521 -3.252
H -1.834 3.972 -1.141
S 0.460 3.206 2.781
H 2.110 -7.079 1.639
H -1.467 0.782 -3.801
H -1.560 3.535 -3.842
H -1.251 1.639 3.317
C -0.349 2.014 0.391
C 0.318 0.503 2.346
C 0.611 -1.629 0.427
C -0.652 2.148 -0.964
H -0.026 -1.005 -2.054
C -1.096 3.391 -1.694
H 1.393 0.370 2.490
C 1.785 -6.149 1.196
C 0.992 -3.871 0.238
H 0.198 1.409 4.295
C -0.134 -0.154 -1.395
C 1.528 -4.855 -0.610
H -1.532 3.434 1.487
H 1.611 -4.670 -1.673
SMILES: C(=N\c1cncnn1)/c1cc2c(c3c1CCSC3)CCC2

25
C8H5N9O3
C -2.824 0.032 0.965
C -1.698 1.470 -0.468
C 0.227 -1.418 1.943
O 1.536 -2.333 -0.824
N 1.737 -1.028 -2.528
C 2.274 -0.883 0.995
N -0.318 1.879 -2.332
H 2.102 0.174 1.190
N -0.524 -1.904 2.899
N 1.391 -2.189 -2.245
H -2.105 0.853 -2.506
N -2.877 0.919 0.055
H 3.313 -1.129 1.193
C -1.615 -0.616 1.494
N -0.920 2.163 0.350
N -0.399 -0.615 1.038
H -3.754 -0.325 1.394
H 1.394 2.915 -1.791
N 0.197 2.693 -0.151
C -1.424 1.363 -1.838
C 1.965 -1.147 -0.442
O 1.524 -1.707 1.878
N 2.114 -0.305 -1.414
C 0.461 2.505 -1.436
O -1.777 -1.367 2.582
SMILES: C(=N/c1cncnn1)/c1nc(OCc2nnno2)no1